Computed electron affinities of radicals (isolated molecules, 298.15 K, ±2 kJ/mol):

radical: anion; electron affinity (kJ/mol)
[CH2]C(=O)C=C=CCSC: [CH2-]C(=O)C=C=CCSC; 203.4